# Electron affinities of radicals (computed, gas phase, 298.15 K, from a machine-learned potential, ±0.02 eV)

{"radical": "CC(C)CC([O])CN(C)C", "anion": "CC(C)CC([O-])CN(C)C", "electron_affinity_ev": 2.114}
{"radical": "[CH2]C(=O)c1cccc(S(=O)(=O)NCC#N)c1", "anion": "[CH2-]C(=O)c1cccc(S(=O)(=O)NCC#N)c1", "electron_affinity_ev": 2.582}
{"radical": "CC(=O)c1cccc(S(=O)(=O)[N]CC#N)c1", "anion": "CC(=O)c1cccc(S(=O)(=O)[N-]CC#N)c1", "electron_affinity_ev": 3.999}
{"radical": "CC(=O)c1cccc(S(=O)(=O)N[CH]C#N)c1", "anion": "CC(=O)c1cccc(S(=O)(=O)N[CH-]C#N)c1", "electron_affinity_ev": 2.419}
{"radical": "[O]C(=O)CNC(=O)CCl", "anion": "O=C([O-])CNC(=O)CCl", "electron_affinity_ev": 4.138}
{"radical": "O=C(O)[CH]NC(=O)CCl", "anion": "O=C(O)[CH-]NC(=O)CCl", "electron_affinity_ev": 1.961}
{"radical": "O=C(O)C[N]C(=O)CCl", "anion": "O=C(O)C[N-]C(=O)CCl", "electron_affinity_ev": 3.967}
{"radical": "O=C(O)CNC(=O)[CH]Cl", "anion": "O=C(O)CNC(=O)[CH-]Cl", "electron_affinity_ev": 2.657}
{"radical": "[CH2]C(=O)NC1CCC(C2CC2)CC1", "anion": "[CH2-]C(=O)NC1CCC(C2CC2)CC1", "electron_affinity_ev": 1.530}
{"radical": "CC(=O)[N]C1CCC(C2CC2)CC1", "anion": "CC(=O)[N-]C1CCC(C2CC2)CC1", "electron_affinity_ev": 2.715}
{"radical": "CCOC(=O)[CH]CN", "anion": "CCOC(=O)[CH-]CN", "electron_affinity_ev": 1.751}
{"radical": "CCOC(=O)CC[NH]", "anion": "CCOC(=O)CC[NH-]", "electron_affinity_ev": 1.008}
{"radical": "[CH2]C(=O)NC1CCC(c2ccc(F)cc2)C1", "anion": "[CH2-]C(=O)NC1CCC(c2ccc(F)cc2)C1", "electron_affinity_ev": 1.864}
{"radical": "CC(=O)[N]C1CCC(c2ccc(F)cc2)C1", "anion": "CC(=O)[N-]C1CCC(c2ccc(F)cc2)C1", "electron_affinity_ev": 2.846}
{"radical": "CO[CH]C(=O)CC(=O)N=[N+]=[N-]", "anion": "CO[CH-]C(=O)CC(=O)N=[N+]=[N-]", "electron_affinity_ev": 1.863}
{"radical": "COCC(=O)[CH]C(=O)N=[N+]=[N-]", "anion": "COCC(=O)[CH-]C(=O)N=[N+]=[N-]", "electron_affinity_ev": 3.392}
{"radical": "[CH2]S(=O)C(CC=O)CCc1ccccc1", "anion": "[CH2-]S(=O)C(CC=O)CCc1ccccc1", "electron_affinity_ev": 2.098}
{"radical": "CS(=O)[C](CC=O)CCc1ccccc1", "anion": "CS(=O)[C-](CC=O)CCc1ccccc1", "electron_affinity_ev": 1.909}
{"radical": "CS(=O)C([CH]C=O)CCc1ccccc1", "anion": "CS(=O)C([CH-]C=O)CCc1ccccc1", "electron_affinity_ev": 2.654}
{"radical": "O=C1OC(c2ccccc2)C[C]1Br", "anion": "O=C1OC(c2ccccc2)C[C-]1Br", "electron_affinity_ev": 2.209}